Calculated forces (kcal/mol/Å, ±0.2) and positions (Å), a distorted molecule. Atoms in the order of the SMILES, hydrogens last

# CC(=O)CC(=O)CCC(=O)Oc1ccccc1

Energy above the relaxed shape: 112.9 kcal/mol

C1: force (51.2, -93.8, -71.7); at (0.372, -2.167, 2.622)
C2: force (92.6, 48.2, 0.3); at (1.732, -2.117, 2.103)
O3: force (-50.8, 26.9, 31.9); at (2.382, -2.902, 1.400)
C4: force (97.6, -71.8, -24.8); at (2.458, -0.783, 2.592)
C5: force (144.3, -161.7, -75.7); at (2.139, 0.382, 1.726)
O6: force (-151.5, 177.1, 66.6); at (1.421, 1.145, 2.106)
C7: force (155.9, 25.7, 207.4); at (2.738, 0.411, 0.268)
C8: force (-56.7, 113.1, -231.6); at (1.974, 1.224, -0.432)
C9: force (-100.3, -36.5, 10.3); at (0.671, 0.723, -0.775)
O10: force (6.6, -11.6, -1.5); at (0.216, -0.290, -0.302)
O11: force (18.4, 20.8, -2.5); at (-0.150, 1.523, -1.554)
C12: force (61.4, -48.0, -42.6); at (-1.521, 1.224, -1.790)
C13: force (-73.3, -10.0, -5.0); at (-2.376, 1.034, -0.769)
C14: force (-14.8, 21.8, 88.8); at (-3.726, 0.664, -1.051)
C15: force (49.6, 5.3, 0.4); at (-4.204, 0.428, -2.310)
C16: force (97.3, 24.1, -39.3); at (-3.292, 0.459, -3.323)
C17: force (-99.4, 6.9, 34.5); at (-1.850, 0.802, -3.094)
H18: force (-38.0, -42.9, 7.3); at (0.068, -2.894, 1.918)
H19: force (-4.4, -24.5, 71.7); at (0.319, -2.328, 3.614)
H20: force (-56.2, 111.5, -27.4); at (-0.173, -1.404, 2.361)
H21: force (-14.8, 3.7, 12.9); at (2.318, -0.563, 3.627)
H22: force (-57.6, 21.7, 1.1); at (3.625, -1.098, 2.499)
H23: force (7.1, -97.1, -42.6); at (2.964, -0.519, 0.028)
H24: force (-75.0, -21.2, -7.7); at (3.931, 0.863, 0.430)
H25: force (19.2, 19.1, 25.6); at (1.749, 2.255, -0.277)
H26: force (-16.6, 8.7, 40.3); at (2.439, 1.262, -1.534)
H27: force (13.6, 8.3, 28.7); at (-2.120, 1.142, 0.236)
H28: force (34.2, -8.0, -51.9); at (-4.440, 0.689, -0.102)
H29: force (-57.4, -10.9, -0.6); at (-5.156, 0.176, -2.580)
H30: force (-1.8, -5.1, 17.2); at (-3.553, 0.330, -4.385)
H31: force (19.8, 0.3, -20.1); at (-1.185, 0.858, -3.900)